## Bond dissociation enthalpy by substituent, computed (gas phase, 298.15 K, from a machine-learned potential, ±0.5 kcal/mol)

substituent,molecule,product,bond dissociation enthalpy (kcal/mol)
tert-butyl,CN(CC=O)C(=O)CC(C)(C)C,[CH2]N(CC=O)C(=O)CC(C)(C)C + [H],93.3
propynyl,CC#CCC(=O)N(C)CC=O,[CH2]N(CC=O)C(=O)CC#CC + [H],93.9
benzyl,CN(CC=O)C(=O)CCc1ccccc1,[CH2]N(CC=O)C(=O)CCc1ccccc1 + [H],93.9
carbamoyl,CN(CC=O)C(=O)CC(N)=O,[CH2]N(CC=O)C(=O)CC(N)=O + [H],94.1
acetamido,CC(=O)NCC(=O)N(C)CC=O,[CH2]N(CC=O)C(=O)CNC(C)=O + [H],94.1
hydroxy,CN(CC=O)C(=O)CO,[CH2]N(CC=O)C(=O)CO + [H],94.2
methylthio,CSCC(=O)N(C)CC=O,[CH2]N(CC=O)C(=O)CSC + [H],94.8
fluoro,CN(CC=O)C(=O)CF,[CH2]N(CC=O)C(=O)CF + [H],95.0

substituent,molecule,product,bond dissociation enthalpy (kcal/mol)
propynyl,CC#CCC(=N)c1ccccc1,CC#C[CH]C(=N)c1ccccc1 + [H],83.0
methylthio,CSCC(=N)c1ccccc1,CS[CH]C(=N)c1ccccc1 + [H],85.3
dihydroxyboryl,N=C(CB(O)O)c1ccccc1,N=C([CH]B(O)O)c1ccccc1 + [H],88.6
chloro,N=C(CCl)c1ccccc1,N=C([CH]Cl)c1ccccc1 + [H],88.9
ethyl,CCCC(=N)c1ccccc1,CC[CH]C(=N)c1ccccc1 + [H],89.3
H,CC(=N)c1ccccc1,[CH2]C(=N)c1ccccc1 + [H],93.5